Geometry, computed (gas phase, Å, at the energy minimum)

41
C14H21F2NO2S
H 4.526 2.881 0.977
H 3.930 2.784 -0.705
C -1.147 -1.457 -0.665
C 1.655 1.324 -0.216
H -3.170 -0.652 -0.510
H -2.793 0.883 -2.263
H 0.432 -2.850 -1.224
C -2.451 -0.897 -1.298
H 3.124 3.829 0.456
S -0.123 -2.878 1.505
H 1.472 3.231 -1.212
F -1.934 -1.003 1.527
F -2.558 -2.850 0.603
O -0.375 1.589 1.911
C -1.093 0.948 -1.098
H -1.809 -3.728 2.998
C 0.822 0.165 0.374
C -0.892 -3.158 3.112
H 0.354 3.006 0.131
H -1.087 -2.215 3.614
C 3.646 2.878 0.342
H -2.908 -1.623 -1.968
H -1.611 1.319 -0.204
C -0.579 -2.583 -1.530
H -0.896 2.915 -1.973
C -0.195 -0.219 -0.713
H -1.203 -3.474 -1.478
N -2.006 0.291 -2.029
O 2.841 1.229 1.848
H 1.495 -0.672 0.561
C -1.486 -2.004 0.715
H 0.417 -0.403 -1.603
C -0.268 2.063 -1.705
H 0.427 -0.140 2.544
H 2.195 0.920 -1.084
H -0.545 -2.238 -2.563
H 0.184 1.686 -2.627
C 2.726 1.762 0.765
C 0.242 0.566 1.721
H -0.175 -3.736 3.687
C 0.816 2.511 -0.723
SMILES: CSC(F)(F)[C@@]1(C)CN[C@@H]2CC[C@@H](C(C)=O)[C@@H](C=O)[C@H]21

41
C14H21F2NO2S
C -1.146 1.532 -4.731
H 1.361 -1.009 3.210
O 0.402 1.962 3.388
H 0.849 -1.861 1.767
C -0.199 0.912 3.295
H -1.681 -2.172 -1.222
C 1.095 -0.876 2.159
H -1.044 -0.532 1.995
C -0.893 -0.005 -2.500
H -1.925 -0.880 -0.051
C -0.035 0.972 0.816
H 0.836 1.246 -1.089
H -1.453 0.638 -5.263
H -0.666 2.220 -5.422
O -2.320 1.561 1.247
H -1.338 2.371 -0.308
H 2.713 -2.076 -0.852
H -2.066 0.405 4.137
C 1.973 -0.300 -0.112
H 0.630 1.795 1.113
H 0.611 -2.518 -2.143
H 1.487 -1.068 -2.672
H 2.773 0.243 -0.632
H 3.159 -0.969 1.540
C 2.284 -0.336 1.379
H -0.645 -2.081 0.201
C -1.337 1.681 0.553
C -0.160 -0.644 -1.319
S 0.101 1.134 -3.490
C 0.978 -1.543 -1.824
C -1.173 -1.490 -0.543
N 1.817 -1.657 -0.641
C -1.015 0.351 4.425
C 0.617 0.390 -0.450
F -1.368 -0.999 -3.311
F -2.013 0.643 -2.060
H -2.000 2.018 -4.269
C -0.132 0.061 2.035
H -0.775 -0.701 4.583
H 2.547 0.665 1.729
H -0.850 0.919 5.334
SMILES: CSC(F)(F)[C@@]1(C)CN[C@@H]2CC[C@@H](C(C)=O)[C@H](C=O)[C@@H]21

41
C14H21F2NO2S
H 2.436 -1.725 -1.077
H -1.852 0.706 2.513
C -2.447 -0.092 0.238
C 0.507 -0.785 -0.863
H 2.616 0.139 2.350
C 0.067 -2.186 -0.496
C -5.055 -0.856 0.471
F -2.235 -1.213 0.995
H -0.729 2.819 -0.327
H 3.805 -0.338 0.212
H 0.684 1.156 -0.126
H -1.428 1.775 -1.569
C 2.113 -0.395 1.542
C -1.191 1.327 1.903
N 0.225 1.144 2.266
H -1.490 2.367 2.030
H 4.467 0.629 -1.898
H -2.474 2.555 -0.376
H -4.977 -1.236 -0.543
H -6.078 -0.543 0.660
O 0.804 -3.023 -0.022
C 2.445 0.043 -2.259
H -0.985 -2.430 -0.695
H 0.053 -0.537 -1.824
C -1.297 0.890 0.409
C -1.505 2.082 -0.526
H 4.308 -0.987 -2.565
H -4.768 -1.617 1.190
C 2.045 -0.708 -0.999
C 0.615 -0.074 1.556
S -4.045 0.624 0.667
C 2.758 -0.035 0.205
F -2.479 -0.553 -1.050
C 0.108 0.276 0.170
H 0.064 -0.946 1.934
H 2.751 1.051 0.080
H 0.319 1.041 3.268
H 4.048 0.438 -3.610
O 1.643 0.655 -2.933
C 3.911 0.026 -2.616
H 2.245 -1.463 1.717
SMILES: CSC(F)(F)[C@@]1(C)CN[C@@H]2CC[C@H](C(C)=O)[C@@H](C=O)[C@H]21

28
C8H16N4
H 1.500 -0.070 -2.393
H -2.241 -0.795 1.225
H 0.773 -1.515 -3.097
C -0.028 1.853 -0.864
C -0.344 -0.141 0.403
C -1.181 -1.043 1.292
C 1.143 -1.628 -0.971
C -0.382 1.093 1.279
H -1.434 1.431 1.324
N -0.601 -0.355 -2.071
H 2.151 -2.030 -1.079
H 1.369 -1.235 1.148
H 0.241 2.999 0.845
N -0.672 -0.725 2.659
C 0.758 -0.863 -2.224
H -0.418 1.142 3.307
N 0.021 0.590 2.582
C -0.804 0.487 -0.906
H -0.898 0.128 -2.908
H 1.781 0.115 0.122
H 0.460 -2.473 -0.850
H -1.059 -2.109 1.106
H -0.675 2.663 -1.207
N 0.422 2.051 0.545
H 0.077 -1.375 2.858
H 0.840 1.822 -1.523
H -1.875 0.690 -0.843
C 1.074 -0.706 0.241
SMILES: C1CN[C@@H]2CN[C@@H]3NNC[C@]32C1

28
C8H16N4
H 2.321 0.206 0.529
C 0.342 -1.413 1.000
N -0.430 2.048 0.343
H 0.342 -2.828 -0.443
C -0.396 -0.414 -1.408
H -0.937 1.076 -2.902
C -0.947 2.131 -1.042
H -2.042 2.043 -1.036
N 2.031 -1.760 -0.383
C -0.381 1.033 -1.964
H 1.141 -1.095 1.690
H 0.168 -1.060 -2.083
N 0.960 -2.521 0.302
C 0.254 -0.288 -0.024
H -1.415 -0.798 -1.336
H 0.010 0.321 2.774
H 2.053 0.195 -1.223
H -0.691 3.104 -1.460
H -0.827 -1.929 2.599
H 2.866 -1.971 0.145
C -0.690 0.671 0.709
H -1.764 0.405 2.601
C -0.840 0.093 2.119
N -0.894 -1.361 1.762
C 1.760 -0.259 -0.281
H -0.970 2.685 0.917
H 0.650 1.294 -2.204
H -1.673 0.393 0.298
SMILES: C1CN[C@@H]2CN[C@H]3NNC[C@@]32C1